Bond dissociation enthalpies, calculated (isolated molecules, 298.15 K, from a machine-learned potential, ±0.5 kcal/mol)

CC(=O)CC(=O)OCCCO:

bond  radicals formed                                 bond dissociation enthalpy (kcal/mol)
O-H   CC(=O)CC(=O)OCCC[O] + hydrogen atom ([H])       106.4
C-O   CC(=O)C[C]=O + [O]CCCO                          100.8
C-H   CC(=O)CC(=O)OC[CH]CO + hydrogen atom ([H])      99.2
C-H   CC(=O)CC(=O)O[CH]CCO + hydrogen atom ([H])      97.2
C-H   [CH2]C(=O)CC(=O)OCCCO + hydrogen atom ([H])     96.6
C-O   [CH2]CCOC(=O)CC(C)=O + hydroxyl radical ([OH])  95.7
C-H   CC(=O)CC(=O)OCC[CH]O + hydrogen atom ([H])      95.7
C-H   CC(=O)[CH]C(=O)OCCCO + hydrogen atom ([H])      94.0
C-O   CC(=O)CC([O])=O + [CH2]CCO                      92.5
C-C   [CH2]OC(=O)CC(C)=O + [CH2]CO                    91.9
C-C   [CH2]COC(=O)CC(C)=O + [CH2]O                    89.2
C-C   methyl radical ([CH3]) + O=[C]CC(=O)OCCCO       86.7
C-C   [CH2]C(C)=O + O=[C]OCCCO                        85.7
C-C   acetyl radical (C[C]=O) + [CH2]C(=O)OCCCO       76.7

CC(C)(CO)n1nnnc1C#N:

bond  radicals formed                                   bond dissociation enthalpy (kcal/mol)
C-C   CC(C)(CO)n1[c]nnn1 + [C]#N                        134.5
O-H   CC(C)(C[O])n1nnnc1C#N + hydrogen atom ([H])       107.9
C-H   [CH2]C(C)(CO)n1nnnc1C#N + hydrogen atom ([H])     103.1
C-N   C[C](C)CO + N#CC1=NN=N[N]1                        101.9
C-H   CC(C)([CH]O)n1nnnc1C#N + hydrogen atom ([H])      98.0
C-O   [CH2]C(C)(C)n1nnnc1C#N + hydroxyl radical ([OH])  97.0
C-C   methyl radical ([CH3]) + C[C](CO)n1nnnc1C#N       86.9
C-C   C[C](C)n1nnnc1C#N + [CH2]O                        82.7

CC(=O)OC1CCCCC1N:

bond  radicals formed                             bond dissociation enthalpy (kcal/mol)
N-H   CC(=O)OC1CCCCC1[NH] + hydrogen atom ([H])   101.9
C-H   CC(=O)O[C]1CCCCC1N + hydrogen atom ([H])    101.4
C-H   CC(=O)OC1[CH]CCCC1N + hydrogen atom ([H])   100.5
C-O   acetyl radical (C[C]=O) + NC1CCCCC1[O]      100.2
C-H   CC(=O)OC1CCC[CH]C1N + hydrogen atom ([H])   100.0
C-H   CC(=O)OC1CC[CH]CC1N + hydrogen atom ([H])   99.3
C-H   CC(=O)OC1C[CH]CCC1N + hydrogen atom ([H])   99.3
C-H   [CH2]C(=O)OC1CCCCC1N + hydrogen atom ([H])  98.5
C-C   methyl radical ([CH3]) + NC1CCCCC1O[C]=O    93.4
C-O   CC([O])=O + NC1[CH]CCCC1                    92.0
C-H   CC(=O)OC1CCCC[C]1N + hydrogen atom ([H])    90.3
C-N   CC(=O)OC1[CH]CCCC1 + amino radical ([NH2])  88.1

N#Cc1cccnc1OO:

bond  radicals formed                           bond dissociation enthalpy (kcal/mol)
C-C   [C]#N + OOc1[c]cccn1                      132.7
C-H   N#Cc1c[c]cnc1OO + hydrogen atom ([H])     115.9
C-H   N#Cc1[c]ccnc1OO + hydrogen atom ([H])     114.8
C-H   N#Cc1cc[c]nc1OO + hydrogen atom ([H])     110.3
O-H   N#Cc1cccnc1O[O] + hydrogen atom ([H])     94.5
C-O   N#Cc1[c]nccc1 + [O]O                      85.4
O-O   N#Cc1cccnc1[O] + hydroxyl radical ([OH])  31.2

CSc1cccc(S(=O)(=O)NCC(N)=O)c1:

bond  radicals formed                                          bond dissociation enthalpy (kcal/mol)
C-H   CSc1cc[c]c(S(=O)(=O)NCC(N)=O)c1 + hydrogen atom ([H])    115.5
C-H   CSc1[c]c(S(=O)(=O)NCC(N)=O)ccc1 + hydrogen atom ([H])    114.1
C-H   CSc1[c]ccc(S(=O)(=O)NCC(N)=O)c1 + hydrogen atom ([H])    113.7
C-H   CSc1c[c]cc(S(=O)(=O)NCC(N)=O)c1 + hydrogen atom ([H])    113.1
N-H   CSc1cccc(S(=O)(=O)NCC([NH])=O)c1 + hydrogen atom ([H])   112.5
N-H   CSc1cccc(S(=O)(=O)[N]CC(N)=O)c1 + hydrogen atom ([H])    102.4
C-N   CSc1cccc(S(=O)(=O)NC[C]=O)c1 + amino radical ([NH2])     101.2
C-H   [CH2]Sc1cccc(S(=O)(=O)NCC(N)=O)c1 + hydrogen atom ([H])  95.1
C-S   C[S] + NC(=O)CNS(=O)(=O)c1c[c]ccc1                       87.8
C-N   CSc1cccc(S([NH])(=O)=O)c1 + [CH2]C(N)=O                  87.6
C-H   CSc1cccc(S(=O)(=O)N[CH]C(N)=O)c1 + hydrogen atom ([H])   87.0
C-S   CSc1c[c]ccc1 + NC(=O)CN[S](=O)=O                         86.4
C-C   [CH2]NS(=O)(=O)c1cccc(SC)c1 + N[C]=O                     83.9
N-S   CSc1cccc([S](=O)=O)c1 + [NH]CC(N)=O                      73.5
C-S   methyl radical ([CH3]) + NC(=O)CNS(=O)(=O)c1cccc([S])c1  68.9

C=C(c1ccncc1)C1CO1:

bond  radicals formed                              bond dissociation enthalpy (kcal/mol)
C-C   C=[C]C1CO1 + [c]1ccncc1                      113.8
C-H   C=C(c1[c]cncc1)C1CO1 + hydrogen atom ([H])   113.1
C-H   [CH]=C(c1ccncc1)C1CO1 + hydrogen atom ([H])  113.1
C-H   C=C(c1c[c]ncc1)C1CO1 + hydrogen atom ([H])   107.5
C-H   C=C(c1ccncc1)C1[CH]O1 + hydrogen atom ([H])  104.2
C-C   C=[C]c1ccncc1 + [CH]1CO1                     100.2
C-H   C=C([C]1CO1)c1ccncc1 + hydrogen atom ([H])   94.1

SC1=CC1:

bond  radicals formed                     bond dissociation enthalpy (kcal/mol)
C-H   SC1=[C]C1 + hydrogen atom ([H])     110.2
C-H   SC1=C[CH]1 + hydrogen atom ([H])    98.4
C-S   sulfanyl radical ([SH]) + [C]1=CC1  87.3
S-H   [S]C1=CC1 + hydrogen atom ([H])     79.6